# Conformers (computed, gas phase, atoms numbered as in the SMILES, hydrogens last, ±0.4 kJ/mol)

## CC(=O)[C@H]1CCC[C@@H]2COCCC[C@@H]21

conformer	shape	relative energy (kJ/mol)
1	C1-C2-C4-C5 -176°; C2 on C4 axial; C9 on C8 equatorial; C13 on C14 axial	0.00
2	C1-C2-C4-C5 48°; C2 on C4 axial; C9 on C8 equatorial; C13 on C14 axial	3.41
3	C1-C2-C4-C5 92°; C2 on C4 equatorial; C9 on C8 axial; C13 on C14 equatorial	4.44
4	C1-C2-C4-C5 -175°; C2 on C4 axial; C9 on C8 equatorial; C13 on C14 axial	4.79
5	C1-C2-C4-C5 -58°; C2 on C4 equatorial; C9 on C8 axial; C13 on C14 equatorial	9.36

## CC(=O)[C@H]1CCC[C@H]2NCC[C@H]2C1

conformer	shape	relative energy (kJ/mol)
1	C1-C2-C4-C5 85°	0.00
2	C1-C2-C4-C5 86°	1.18
3	C1-C2-C4-C5 -61°	1.76
4	C1-C2-C4-C5 -72°	4.51
5	C1-C2-C4-C5 154°	7.87